Molecules relaxed and distorted, calculated positions (Å). Atoms in the order of the SMILES, hydrogens last

# COC(CC#N)(OC)c1ccncc1

0.385 eV higher:
atom x y z
C1 -2.646 -0.854 0.589
O2 -1.353 -0.866 0.059
C3 -0.519 0.228 0.310
C4 -0.439 0.573 1.820
C5 -0.083 -0.610 2.626
N6 0.213 -1.538 3.188
O7 -1.114 1.367 -0.208
C8 -1.318 1.372 -1.639
C9 0.844 -0.087 -0.215
C10 1.285 -1.373 -0.473
C11 2.558 -1.581 -0.951
N12 3.442 -0.582 -1.143
C13 2.987 0.656 -0.899
C14 1.734 0.928 -0.469
H15 -3.130 0.130 0.422
H16 -3.185 -1.603 0.068
H17 -2.632 -1.066 1.632
H18 -1.417 0.915 2.125
H19 0.253 1.368 1.934
H20 -0.363 1.159 -2.208
H21 -1.714 2.315 -1.930
H22 -1.982 0.557 -1.872
H23 0.595 -2.228 -0.282
H24 2.941 -2.585 -1.127
H25 3.703 1.440 -1.132
H26 1.480 1.938 -0.321

Relaxed:
atom x y z
C1 -2.662 -0.834 0.581
O2 -1.344 -0.890 0.053
C3 -0.547 0.225 0.316
C4 -0.466 0.557 1.817
C5 -0.073 -0.603 2.611
N6 0.221 -1.532 3.232
O7 -1.079 1.401 -0.239
C8 -1.299 1.338 -1.644
C9 0.837 -0.085 -0.227
C10 1.263 -1.384 -0.465
C11 2.561 -1.583 -0.926
N12 3.431 -0.600 -1.156
C13 3.009 0.646 -0.916
C14 1.737 0.952 -0.452
H15 -3.129 0.131 0.378
H16 -3.220 -1.618 0.080
H17 -2.665 -1.028 1.654
H18 -1.436 0.918 2.155
H19 0.256 1.359 1.958
H20 -0.367 1.178 -2.184
H21 -1.723 2.297 -1.922
H22 -1.998 0.540 -1.894
H23 0.603 -2.221 -0.297
H24 2.917 -2.586 -1.119
H25 3.724 1.435 -1.107
H26 1.448 1.980 -0.286

# NC/C=C\Br

0.341 eV higher:
atom x y z
N1 -0.550 -0.441 1.599
C2 0.332 -0.556 0.489
C3 -0.397 -0.163 -0.732
C4 -0.004 0.748 -1.707
Br5 1.584 1.724 -1.646
H6 -0.815 0.551 1.821
H7 -0.128 -0.745 2.521
H8 1.253 0.092 0.623
H9 0.659 -1.540 0.446
H10 -1.358 -0.618 -0.918
H11 -0.602 0.985 -2.558

Relaxed:
atom x y z
N1 -0.566 -0.426 1.645
C2 0.343 -0.520 0.501
C3 -0.393 -0.141 -0.742
C4 -0.019 0.737 -1.666
Br5 1.593 1.720 -1.610
H6 -0.796 0.543 1.822
H7 -0.110 -0.772 2.478
H8 1.246 0.087 0.596
H9 0.655 -1.561 0.415
H10 -1.348 -0.630 -0.895
H11 -0.605 0.962 -2.542

# O=C(NCF)NCCl

Relaxed:
atom x y z
O1 1.452 -0.229 -0.043
C2 0.260 -0.028 -0.040
N3 -0.305 1.196 0.265
C4 0.519 2.345 0.316
F5 0.701 2.893 -0.949
N6 -0.671 -1.006 -0.342
C7 -0.242 -2.357 -0.370
Cl8 -0.231 -3.123 1.268
H9 -1.268 1.342 0.017
H10 0.047 3.111 0.924
H11 1.492 2.062 0.699
H12 -1.618 -0.848 -0.040
H13 0.775 -2.398 -0.736
H14 -0.912 -2.960 -0.970

4.304 eV higher:
atom x y z
O1 1.340 -0.268 -0.144
C2 0.348 0.072 0.016
N3 -0.386 1.175 0.113
C4 0.453 2.241 0.321
F5 0.727 2.954 -0.791
N6 -0.677 -1.007 -0.363
C7 -0.339 -2.290 -0.386
Cl8 -0.240 -3.131 1.268
H9 -1.263 1.281 0.084
H10 0.034 3.272 1.005
H11 1.519 2.062 0.690
H12 -1.726 -0.834 0.049
H13 0.700 -2.391 -0.743
H14 -0.851 -2.879 -0.979

# N/N=C/c1ccco1

Relaxed:
atom x y z
N1 2.649 1.615 -0.955
N2 1.400 1.036 -0.956
C3 1.064 0.406 0.106
C4 -0.257 -0.168 0.236
C5 -1.367 -0.193 -0.553
C6 -2.352 -0.929 0.171
C7 -1.769 -1.295 1.340
O8 -0.491 -0.841 1.399
H9 2.978 1.699 -1.903
H10 3.325 1.129 -0.375
H11 1.740 0.282 0.953
H12 -1.455 0.263 -1.522
H13 -3.358 -1.155 -0.135
H14 -2.110 -1.852 2.193

0.215 eV higher:
atom x y z
N1 2.610 1.626 -0.988
N2 1.415 1.017 -0.936
C3 1.055 0.456 0.101
C4 -0.247 -0.150 0.238
C5 -1.375 -0.186 -0.543
C6 -2.336 -0.923 0.189
C7 -1.742 -1.294 1.345
O8 -0.457 -0.894 1.368
H9 2.956 1.687 -1.929
H10 3.300 1.129 -0.383
H11 1.733 0.298 0.954
H12 -1.431 0.270 -1.516
H13 -3.309 -1.115 -0.138
H14 -2.117 -1.818 2.198

# CC(=O)[C@@H]1NC(=O)[C@H]1Cc1ccccc1

1.633 eV higher:
atom x y z
C1 0.572 1.437 -1.984
C2 -0.984 1.602 -1.651
O3 -1.558 2.608 -2.017
C4 -1.646 0.573 -0.910
N5 -3.048 0.776 -0.692
C6 -2.945 0.873 0.639
O7 -3.852 1.238 1.487
C8 -1.463 0.624 0.635
C9 -0.991 -0.692 1.334
C10 0.429 -0.879 1.008
C11 0.838 -1.944 0.100
C12 2.162 -2.139 -0.218
C13 3.137 -1.286 0.378
C14 2.785 -0.411 1.318
C15 1.484 -0.217 1.604
H16 1.045 1.071 -0.993
H17 1.011 2.277 -2.332
H18 0.653 0.582 -2.591
H19 -1.491 -0.467 -1.330
H20 -3.765 1.131 -1.322
H21 -0.839 1.483 0.982
H22 -1.197 -0.485 2.401
H23 -1.644 -1.396 1.009
H24 0.084 -2.560 -0.372
H25 2.503 -2.832 -1.006
H26 4.203 -1.459 0.092
H27 3.512 0.275 1.776
H28 1.125 0.593 2.355

Relaxed:
atom x y z
C1 0.538 1.373 -1.899
C2 -0.929 1.612 -1.667
O3 -1.511 2.595 -2.064
C4 -1.658 0.532 -0.898
N5 -3.080 0.762 -0.687
C6 -2.981 0.911 0.676
O7 -3.779 1.177 1.532
C8 -1.475 0.600 0.650
C9 -1.005 -0.661 1.356
C10 0.439 -0.941 1.042
C11 0.797 -1.908 0.105
C12 2.130 -2.109 -0.239
C13 3.125 -1.340 0.351
C14 2.782 -0.375 1.294
C15 1.448 -0.179 1.635
H16 1.036 1.078 -0.974
H17 0.995 2.265 -2.313
H18 0.657 0.543 -2.599
H19 -1.425 -0.448 -1.319
H20 -3.753 1.160 -1.320
H21 -0.891 1.467 0.962
H22 -1.148 -0.531 2.429
H23 -1.627 -1.501 1.044
H24 0.026 -2.515 -0.354
H25 2.391 -2.867 -0.965
H26 4.162 -1.495 0.088
H27 3.550 0.220 1.766
H28 1.186 0.572 2.370

# NCCc1ccc(Cl)cc1

Relaxed:
atom x y z
N1 -1.463 -0.562 -2.058
C2 -2.078 -0.726 -0.744
C3 -1.068 -1.312 0.238
C4 0.096 -0.387 0.464
C5 -0.019 0.696 1.337
C6 1.027 1.591 1.518
C7 2.208 1.400 0.813
Cl8 3.519 2.513 1.029
C9 2.353 0.332 -0.060
C10 1.295 -0.554 -0.228
H11 -2.144 -0.228 -2.726
H12 -0.730 0.136 -2.014
H13 -2.914 -1.417 -0.849
H14 -2.473 0.209 -0.328
H15 -0.713 -2.265 -0.157
H16 -1.571 -1.507 1.187
H17 -0.939 0.841 1.889
H18 0.936 2.425 2.199
H19 3.281 0.199 -0.598
H20 1.400 -1.386 -0.912

1.311 eV higher:
atom x y z
N1 -1.476 -0.588 -2.087
C2 -1.958 -0.778 -0.772
C3 -1.030 -1.266 0.272
C4 0.148 -0.301 0.494
C5 -0.042 0.737 1.314
C6 1.046 1.524 1.554
C7 2.296 1.392 0.805
Cl8 3.557 2.478 0.983
C9 2.414 0.411 -0.081
C10 1.346 -0.488 -0.248
H11 -2.198 -0.224 -2.678
H12 -0.712 0.132 -1.945
H13 -2.896 -1.367 -0.892
H14 -2.503 0.208 -0.323
H15 -0.723 -2.199 -0.239
H16 -1.531 -1.514 1.204
H17 -0.942 0.814 1.892
H18 0.893 2.424 2.173
H19 3.295 0.144 -0.593
H20 1.329 -1.390 -0.810